# Reaction enthalpies from bond strengths, computed (isolated molecules, 298.15 K, bond dissociation enthalpies in kJ/mol, from a machine-learned potential, ±2 kJ/mol)

C=CCCCCOC(C)=O + hydrogen sulfide (S) -> C=CS + CCCCOC(C)=O
Broken: C-C in C=CCCCCOC(C)=O 420, S-H in hydrogen sulfide (S) 380
Formed: C-S in C=CS 361, C-H in CCCCOC(C)=O 425
ΔH = 800 - 786 = 14 kJ/mol